Ag12 clusters (machine-learned potential, ±0.05 eV), computed

isomer  shape    neighbours per atom  mean bond (Å)  relative energy (eV)
A       compact  5.7                  2.80           0.0
B       compact  5.3                  2.80           0.1
C       compact  5.3                  2.79           0.1

Isomer A (Å):
atom,x,y,z
Ag,0.715,0.402,0.852
Ag,-0.594,1.655,-3.384
Ag,-1.314,1.260,-0.795
Ag,2.950,-0.849,1.862
Ag,0.487,-0.520,-2.096
Ag,2.948,-0.117,-0.908
Ag,1.426,-2.222,-0.134
Ag,0.419,-1.826,2.369
Ag,-2.221,-0.599,-2.556
Ag,-1.251,-1.378,-0.040
Ag,1.252,2.085,-1.314
Ag,3.039,1.785,1.043

Isomer B (Å):
Ag (2.16, 3.96, 0.64); Ag (-1.17, -0.05, 1.60); Ag (2.81, 1.35, 0.52); Ag (1.59, -0.41, 2.20); Ag (-1.94, 2.41, 0.51); Ag (0.53, 2.41, -0.95); Ag (0.47, 2.10, 1.78); Ag (-1.48, 0.65, -1.55); Ag (0.77, -0.32, -0.41); Ag (-1.64, -1.86, -0.39); Ag (-3.55, 0.00, 0.14); Ag (-3.81, 2.12, -1.49)

Isomer C (Å):
Ag (2.42, 1.44, -0.11); Ag (-1.21, 2.35, -2.90); Ag (0.76, 0.20, 1.60); Ag (1.76, -2.30, 1.65); Ag (-0.76, -1.46, 3.08); Ag (1.47, -1.07, -0.82); Ag (-2.89, 1.89, -0.82); Ag (-1.96, 0.26, 1.20); Ag (1.13, 1.06, -2.59); Ag (-0.71, -2.05, 0.43); Ag (-1.15, -0.21, -1.58); Ag (-0.23, 2.02, -0.30)


Mg11 clusters (from a machine-learned potential, ±0.05 eV)

isomer  shape    neighbours per atom  mean bond (Å)  relative energy (eV)
A       compact  4.9                  3.08           0.0
B       compact  4.5                  3.07           0.2
C       compact  4.5                  3.05           0.2
D       compact  4.5                  3.05           0.3

Isomer A (Å):
11
Mg11
Mg     -1.942     -0.989      1.088
Mg      0.016     -1.539     -1.196
Mg     -1.253      2.038      0.951
Mg     -2.152      0.536     -1.503
Mg      0.565     -2.590      1.580
Mg      2.698     -0.613     -2.623
Mg      1.709      2.439      1.350
Mg      2.335     -0.391      0.523
Mg     -2.623      0.873      3.566
Mg      0.702      1.492     -1.333
Mg      0.379      0.158      2.808

Isomer B (Å):
Mg -1.120 1.338 2.453
Mg -0.313 0.077 -1.699
Mg 2.640 -0.018 -1.522
Mg 1.340 1.336 0.780
Mg 1.248 -0.519 3.262
Mg -2.754 0.116 0.103
Mg 1.150 -1.776 0.409
Mg -2.934 1.373 -3.215
Mg -1.186 2.622 -0.311
Mg -1.556 -2.515 -0.751
Mg -1.317 -1.714 2.143

Isomer C (Å):
Mg 2.205 -3.090 -2.580
Mg 1.944 -0.121 -2.184
Mg 2.823 -1.983 0.199
Mg 0.999 0.563 0.751
Mg 4.049 1.173 3.069
Mg 3.832 0.792 -0.105
Mg -0.529 -1.828 -2.682
Mg -1.426 -1.152 0.234
Mg -0.774 1.038 -1.692
Mg 0.345 -3.612 -0.308
Mg 0.612 -2.048 2.257


Mg9 clusters (machine-learned potential, ±0.05 eV)

| isomer | shape | neighbours per atom | mean bond (Å) | relative energy (eV) |
| --- | --- | --- | --- | --- |
| A | round | 4.7 | 3.09 | 0.0 |
| B | compact | 4.4 | 3.08 | 0.3 |
| C | compact | 4.9 | 3.14 | 0.4 |
| D | round | 4.9 | 3.14 | 0.5 |
| E | compact | 4.4 | 3.13 | 0.6 |
| F | compact | 4.4 | 3.12 | 0.6 |

Isomer A (Å):
Mg 3.424 0.972 -2.926
Mg -1.224 -1.273 -2.453
Mg 3.576 -1.219 -0.825
Mg 1.675 -1.480 -3.350
Mg -0.536 0.168 0.135
Mg 2.308 1.541 -0.154
Mg 1.882 -0.849 1.677
Mg 0.736 -2.588 -0.536
Mg 0.410 1.282 -2.678

Isomer B (Å):
9
Mg9
Mg     -1.530     -1.750     -1.603
Mg      0.721     -0.951      2.054
Mg     -1.009      1.335     -1.233
Mg      0.313     -3.365      0.213
Mg      1.206      1.812      0.815
Mg      0.141     -0.190     -3.547
Mg     -1.570      1.102      1.763
Mg     -2.109     -2.002      1.391
Mg      1.461     -0.721     -1.011

Isomer C (Å):
Mg (2.15, -2.01, -0.23); Mg (2.12, 0.56, -2.06); Mg (-0.10, 2.52, -0.89); Mg (1.34, 0.90, 1.19); Mg (1.00, -2.16, -3.00); Mg (-0.17, -1.75, 1.89); Mg (2.79, -1.29, 2.61); Mg (-0.69, -0.51, -1.17); Mg (-1.75, 0.93, 1.23)


Zn6 clusters (from a machine-learned potential, ±0.5 kcal/mol)

isomer,shape,neighbours per atom,mean bond (Å),relative energy (kcal/mol)
A,compact,3.7,2.87,0
B,long,3.0,2.77,2
C,compact,2.7,2.83,2
D,compact,2.7,2.74,3

Isomer A (Å):
Zn -0.194 -0.348 -1.219
Zn -2.640 -0.075 0.322
Zn 1.253 -1.933 0.744
Zn 2.493 0.382 -0.375
Zn -1.431 2.250 -0.798
Zn 0.040 0.680 1.157

Isomer B (Å):
Zn -0.409 -1.447 -0.485
Zn -2.340 0.244 0.256
Zn 2.540 -1.484 -0.605
Zn 2.639 0.345 1.719
Zn -1.978 -2.045 1.577
Zn -0.248 -0.030 1.878

Isomer C (Å):
Zn -0.654 0.838 -1.521
Zn 0.824 -0.900 -0.166
Zn 0.849 1.977 0.917
Zn -1.723 -1.878 -1.255
Zn -1.409 0.049 0.894
Zn -2.926 0.386 3.409